# Bonds broken and formed, computed (isolated molecules, 298.15 K, bond dissociation enthalpies in kJ/mol, machine-learned potential, ±2 kJ/mol)

CN(C)c1nc(CO)cs1 + ClCl -> Cl + CN(C)c1nc(C(O)Cl)cs1
Broken: H-C in CN(C)c1nc(CO)cs1 340, Cl-Cl in ClCl 242
Formed: H-Cl in Cl 431, C-Cl in CN(C)c1nc(C(O)Cl)cs1 291
ΔH = 582 - 722 = -140 kJ/mol